**Calculated electron affinities of radicals (gas phase, 298.15 K, from a machine-learned potential, ±2 kJ/mol)**

radical,anion,electron affinity (kJ/mol)
[CH2]C(=O)OC(C)CC1CCC1,[CH2-]C(=O)OC(C)CC1CCC1,173
CC[CH]S(=O)(=O)NCOC(C)=O,CC[CH-]S(=O)(=O)NCOC(C)=O,195
CCCS(=O)(=O)[N]COC(C)=O,CCCS(=O)(=O)[N-]COC(C)=O,331
[CH2]C(=O)OCNS(=O)(=O)CCC,[CH2-]C(=O)OCNS(=O)(=O)CCC,247